# Computed reaction enthalpies from bond strengths (isolated molecules, 298.15 K, bond dissociation enthalpies in kJ/mol, from a machine-learned potential, ±1.8 kJ/mol)

BCC#CC + Br -> BCBr + C#CC
Broken: C-C in BCC#CC 490, Br-H in Br 365
Formed: C-Br in BCBr 256, C-H in C#CC 558
ΔH = 855 - 814 = 41 kJ/mol